## Geometry (calculated, gas phase, Å, at the energy minimum)

### NS(=O)(=O)[C@@H]1CCc2c(B(O)O)ncc(C=O)c2C1, C10H13BN2O5S

32
NS(=O)(=O)[C@@H]1CCc2c(B(O)O)ncc(C=O)c2C1 C10H13BN2O5S
N 2.73 3.45 0.55
S 2.54 2.04 1.37
O 3.79 1.35 1.34
O 1.89 2.34 2.61
C 1.40 1.14 0.35
C 0.06 1.84 0.24
C -0.80 1.09 -0.78
C -0.86 -0.39 -0.50
C -1.88 -1.18 -1.09
B -3.00 -0.68 -2.10
O -3.06 0.60 -2.55
O -3.91 -1.59 -2.51
N -2.00 -2.50 -0.85
C -1.12 -3.07 -0.04
C -0.08 -2.39 0.57
C 0.79 -3.20 1.46
O 1.69 -2.78 2.15
C 0.08 -1.01 0.33
C 1.23 -0.25 0.95
H 3.68 3.56 0.23
H 2.42 4.24 1.10
H 1.88 1.08 -0.63
H -0.42 1.84 1.22
H 0.18 2.87 -0.08
H -1.80 1.50 -0.79
H -0.40 1.25 -1.78
H -3.79 0.71 -3.17
H -3.69 -2.44 -2.10
H -1.25 -4.13 0.14
H 0.53 -4.27 1.47
H 2.14 -0.83 0.86
H 1.05 -0.17 2.03

Rotational constants (GHz): 0.549, 0.219, 0.163

### CC/C=C/c1cccc(CC)c1, C12H16

28
CC/C=C/c1cccc(CC)c1 C12H16
C -1.40 2.87 -3.37
C -0.00 2.48 -2.87
C -0.06 1.55 -1.71
C 0.45 0.31 -1.71
C 0.39 -0.66 -0.61
C 0.79 -1.98 -0.86
C 0.74 -2.94 0.15
C 0.29 -2.59 1.42
C -0.11 -1.28 1.69
C -0.54 -0.89 3.08
C 0.65 -0.59 3.98
C -0.05 -0.33 0.67
H -1.94 1.99 -3.71
H -1.34 3.57 -4.20
H -1.98 3.33 -2.57
H 0.53 3.39 -2.58
H 0.57 2.02 -3.68
H -0.58 1.91 -0.83
H 0.94 -0.04 -2.62
H 1.14 -2.25 -1.85
H 1.04 -3.95 -0.06
H 0.24 -3.34 2.20
H -1.13 -1.70 3.51
H -1.19 -0.02 3.02
H 1.31 -1.46 4.06
H 1.25 0.23 3.57
H 0.33 -0.31 4.98
H -0.35 0.68 0.89

Rotational constants (GHz): 1.651, 0.425, 0.357

### CC/C=C\c1cccc(CC)c1, C12H16

28
CC/C=C\c1cccc(CC)c1 C12H16
C -0.16 3.16 0.96
C 1.06 2.25 0.87
C 1.24 1.41 2.09
C 1.08 0.08 2.19
C 0.67 -0.85 1.13
C 1.31 -2.09 1.02
C 0.95 -2.99 0.03
C -0.07 -2.67 -0.87
C -0.74 -1.45 -0.77
C -1.82 -1.08 -1.74
C -1.33 -0.07 -2.78
C -0.36 -0.56 0.24
H -1.08 2.57 1.05
H -0.10 3.80 1.84
H -0.25 3.80 0.08
H 1.95 2.87 0.75
H 1.00 1.62 -0.02
H 1.55 1.94 2.98
H 1.31 -0.38 3.15
H 2.09 -2.35 1.72
H 1.45 -3.94 -0.05
H -0.35 -3.37 -1.64
H -2.67 -0.65 -1.20
H -2.19 -1.97 -2.24
H -2.13 0.19 -3.48
H -0.50 -0.49 -3.35
H -0.99 0.84 -2.31
H -0.90 0.37 0.34

Rotational constants (GHz): 1.162, 0.699, 0.465